# Reaction enthalpies from bond strengths, calculated (isolated molecules, 298.15 K, bond dissociation enthalpies in kcal/mol, from a machine-learned potential, ±0.5 kcal/mol)

C#CCCC(CN)C(C)C + OO → O + C#CCCC(CN)C(C)(C)O
Broken: H-C in C#CCCC(CN)C(C)C 95.0, O-O in OO 50.1
Formed: H-O in O 118.6, C-O in C#CCCC(CN)C(C)(C)O 95.5
ΔH = 145.1 - 214.1 = -69.0 kcal/mol